**Enthalpies of isomers (computed, isolated molecules, 298.15 K)**

C7H12NOP (±0.2 kcal/mol)

isomer	relative enthalpy (kcal/mol)
CP(C)/C=C\[C@@H](O)CC#N	0.0
CP(C)/C=C/[C@@H](O)CC#N	0.1

C6H8F2O (±0.19 kcal/mol)

isomer	relative enthalpy (kcal/mol)
C/C=C/C(=O)CC(F)F	0.0
C/C=C\C(=O)CC(F)F	2.3

C8H13BN2O3 (±0.2 kcal/mol)

isomer	relative enthalpy (kcal/mol)
C=C[C@@]1(OC)C[C@@H](B(O)O)CN1C#N	0.0
C=C[C@@]1(OC)C[C@H](B(O)O)CN1C#N	0.0

C8H14 (±0.18 kcal/mol)

isomer	relative enthalpy (kcal/mol)
C=C[C@@H]1CC[C@H](C)C1	0.0
C=C[C@@H]1CC[C@@H](C)C1	0.3

C16H17NSi (±0.8 kcal/mol)

isomer	relative enthalpy (kcal/mol)
C[Si](C)(C)c1cccc(-c2ccc(C#N)cc2)c1	0.0
C[Si](C)(C)c1ccc(-c2ccc(C#N)cc2)cc1	0.1

C11H12S2 (±0.6 kcal/mol)

isomer	relative enthalpy (kcal/mol)
CCc1cccc2sc(SC)cc12	0.0
C=C[C@@H](S)S/C=C/c1ccccc1	34.8
CC#CCSSCc1ccccc1	39.5
CS/C=C/C=C/C=C/c1cccs1	40.0